A distorted molecule: calculated positions (nm) and forces (kJ/mol/nm, ±9); atoms in the order of the SMILES, hydrogens last

O=C(O)C(=O)c1ccc(C(F)(F)F)cc1

Energy above the relaxed shape: 751.7 kJ/mol

atom x y z Fx Fy Fz
O1 -0.3448 -0.1564 -0.0494 6817 -3939 3372
C2 -0.2369 -0.2371 0.0053 -5931 1150 -3630
O3 -0.2618 -0.3689 0.0077 2606 -766 2833
C4 -0.0935 -0.2075 0.0346 5671 -2094 3604
O5 -0.0120 -0.2991 0.1049 -5355 3333 -3571
C6 -0.0209 -0.0803 0.0031 -6090 -444 -796
C7 -0.0974 0.0196 -0.0664 8375 920 3109
C8 -0.0103 0.1424 -0.0685 -9695 -1080 -4342
C9 0.1025 0.1616 -0.0158 4512 -940 1537
C10 0.1708 0.2959 -0.0408 -4548 -2485 2480
F11 0.2415 0.3049 0.0630 2631 2463 4843
F12 0.0885 0.4031 -0.0542 766 -756 -208
F13 0.2517 0.2827 -0.1319 3184 540 -5942
C14 0.1740 0.0472 0.0581 -12989 817 -6844
C15 0.0901 -0.0538 0.0777 4283 -3193 2580
H16 -0.1819 -0.4213 0.0722 -2557 2452 -2568
H17 -0.1859 0.0090 -0.1113 -3033 -414 -1522
H18 -0.0668 0.2205 -0.1274 1133 -308 829
H19 0.2472 0.0831 0.0890 11640 3738 5715
H20 0.1360 -0.1331 0.1498 -1424 1008 -1479